# Calculated reaction enthalpies from bond strengths (gas phase, 298.15 K, bond dissociation enthalpies in kcal/mol, from a machine-learned potential, ±0.5 kcal/mol)

C=CCCC(=O)C(O)F + O -> C=CCO + CC(=O)C(O)F; broken C-C in C=CCCC(=O)C(O)F 69.0, O-H in O 118.6; formed C-O in C=CCO 79.2, C-H in CC(=O)C(O)F 96.1; ΔH 187.6 - 175.3 = 12.3 kcal/mol

CC(=O)C(O)C(=O)O + S -> CC(=O)S + O=C(O)CO; broken C-C in CC(=O)C(O)C(=O)O 69.2, S-H in S 90.9; formed C-S in CC(=O)S 74.1, C-H in O=C(O)CO 84.4; ΔH 160.1 - 158.5 = 1.6 kcal/mol

CC(=O)C(O)C(C)(C)C + Cl -> CC(C)(C)Cl + CC(=O)CO; broken C-C in CC(=O)C(O)C(C)(C)C 67.1, Cl-H in Cl 103.0; formed C-Cl in CC(C)(C)Cl 85.4, C-H in CC(=O)CO 80.9; ΔH 170.1 - 166.3 = 3.8 kcal/mol

CC(=O)C(O)C(C)C + F -> CC(=O)C(O)F + CCC; broken C-C in CC(=O)C(O)C(C)C 70.7, F-H in F 136.3; formed C-F in CC(=O)C(O)F 99.5, C-H in CCC 98.4; ΔH 207.0 - 197.9 = 9.1 kcal/mol